Proton affinities, calculated (gas phase, 298.15 K, ±1.8 kJ/mol):

**CSNCC(=O)O**

ion formed       atom  proton affinity (kJ/mol)
CS[NH2+]CC(=O)O  N     881.5
C[SH+]NCC(=O)O   S     844.9
CSNCC(O)=[OH+]   O     834.0

**Cc1ccc(NCC(=O)O)cc1**

ion formed                atom  proton affinity (kJ/mol)
Cc1ccc([NH2+]CC(=O)O)cc1  N     915.0

**NCNCC(=O)O**

ion formed       atom  proton affinity (kJ/mol)
[NH3+]CNCC(=O)O  N     957.0
NC[NH2+]CC(=O)O  N     936.0